**Calculated conformers of N#C[C@@H](O)/C=C\C(=O)CN (gas phase, atoms numbered as in the SMILES, hydrogens last, ±0.1 kcal/mol)**

{"conformer": "1", "shape": "C2-C3-O4-H12 62°; C2-C3-C5-C6 -62°; C5-C6-C7-O8 -25°; C6-C7-C9-N10 -177°; C7-C9-N10-H17 63°; hydrogen bond O4-H···O8 1.85 Å", "relative_energy_kcal_per_mol": 0.00}
{"conformer": "2", "shape": "C2-C3-O4-H12 -165°; C2-C3-C5-C6 166°; C5-C6-C7-O8 18°; C6-C7-C9-N10 -180°; C7-C9-N10-H17 57°; hydrogen bond O4-H···O8 1.98 Å", "relative_energy_kcal_per_mol": 0.41}
{"conformer": "3", "shape": "C2-C3-O4-H12 -60°; C2-C3-C5-C6 76°; C5-C6-C7-O8 -2°; C6-C7-C9-N10 178°; C7-C9-N10-H17 56°", "relative_energy_kcal_per_mol": 1.67}